## Bonds broken and formed, computed (isolated molecules, 298.15 K, bond dissociation enthalpies in kcal/mol, ±0.4 kcal/mol)

[C-]#[N+]CC(C)C + hydrogen sulfide, S -> methanethiol, CS + [C-]#[N+]CCC
Broken: C-C in [C-]#[N+]CC(C)C 90.3, S-H in hydrogen sulfide, S 90.9
Formed: C-S in methanethiol, CS 74.4, C-H in [C-]#[N+]CCC 100.4
ΔH = 181.2 - 174.8 = 6.4 kcal/mol

[C-]#[N+]CC(F)(F)F + hydrogen, [H][H] -> fluoroform, FC(F)F + methyl isocyanide, [C-]#[N+]C
Broken: C-C in [C-]#[N+]CC(F)(F)F 89.6, H-H in hydrogen, [H][H] 104.1
Formed: C-H in fluoroform, FC(F)F 106.6, C-H in methyl isocyanide, [C-]#[N+]C 95.8
ΔH = 193.7 - 202.4 = -8.7 kcal/mol

[C-]#[N+]CCCO + chloromethane, CCl -> ethanol, CCO + [C-]#[N+]CCCl
Broken: C-C in [C-]#[N+]CCCO 89.2, C-Cl in chloromethane, CCl 83.6
Formed: C-C in ethanol, CCO 87.0, C-Cl in [C-]#[N+]CCCl 84.3
ΔH = 172.8 - 171.3 = 1.5 kcal/mol

[C-]#[N+]CCN + ammonia, N -> [C-]#[N+]CN + methylamine, CN
Broken: C-C in [C-]#[N+]CCN 78.5, N-H in ammonia, N 107.2
Formed: C-N in [C-]#[N+]CN 82.6, C-H in methylamine, CN 92.7
ΔH = 185.7 - 175.3 = 10.4 kcal/mol